# Computed electron affinities of radicals (isolated molecules, 298.15 K, ±1.9 kJ/mol)

radical	anion	electron affinity (kJ/mol)
C#Cc1cc([NH])no1	C#Cc1cc([NH-])no1	209.5
C#Cc1cc([S])no1	C#Cc1cc([S-])no1	283.9
[C]#Cc1cc(CC)on1	[C-]#Cc1cc(CC)on1	339.8
[C]#Cc1cc(N)no1	[C-]#Cc1cc(N)no1	348.6
[C]#Cc1cc(CC)no1	[C-]#Cc1cc(CC)no1	350.1
[C]#Cc1cc(F)on1	[C-]#Cc1cc(F)on1	365.8
[C]#Cc1cc(S)no1	[C-]#Cc1cc(S)no1	369.5
[C]#Cc1cc(F)no1	[C-]#Cc1cc(F)no1	382.1
[C]#Cc1cc(Cl)no1	[C-]#Cc1cc(Cl)no1	382.3